Enthalpies of isomers, calculated (gas phase, 298.15 K)

C11H16ClFN2O4S (±1.3 kJ/mol):

isomer: relative enthalpy (kJ/mol)
Cc1nocc1S(=O)(=O)N[C@H]1CCC[C@H]1O[C@@](C)(F)Cl: 4
Cc1nocc1S(=O)(=O)N[C@H]1CCC[C@@H]1O[C@@](C)(F)Cl: 0
Cc1nocc1S(=O)(=O)N[C@H]1CCC[C@H]1O[C@](C)(F)Cl: 3
Cc1nocc1S(=O)(=O)N[C@H]1CCC[C@@H]1O[C@](C)(F)Cl: 3

C10H18NOP (±1 kJ/mol):

C=C[C@@H](C[C@@H](C=C)C(N)=O)P(C)C: 4
C=C[C@H](C[C@@H](C=C)P(C)C)C(N)=O: 0

C14H23NOS (±1.1 kJ/mol):

C[C@H](c1cc(S)ccn1)[C@@H](CCO)C(C)(C)C: 11
C[C@H](c1cc(S)ccn1)[C@H](CCO)C(C)(C)C: 0

C9H18O2Si (±0.9 kJ/mol):

C[Si](C)(C)CC(=O)/C=C\CCO: 0
C[Si](C)(C)CC(=O)/C=C/CCO: 1

C5H7FN2 (±1.5 kJ/mol):

CN(/C=C\F)CC#N: 123
N#CCC(=N)CCF: 37
C/N=C(\C#N)CCF: 68
Nc1ccc(CF)[nH]1: 0

C11H8O (±2 kJ/mol):

C#CC1=C[C@H]1Oc1ccccc1: 176
C#CCC(=C=O)c1ccccc1: 0
C#C[C@H]1C=C1Oc1ccccc1: 205

C7H16O (±1.5 kJ/mol):

CCC(C)(C)CCO: 25
CC(C)C(C)(C)CO: 21
CC[C@H](C)CCCO: 31
CC[C@H](C)CCOC: 68
CCCC(C)(C)CO: 19
CCCC[C@H](C)CO: 29
CC(C)[C@H](C)CCO: 29
CCC(C)(C)COC: 56
CC(C)CC[C@H](C)O: 11
CCCC(C)(C)OC: 50
CC(C)CC(C)(C)O: 0
CCCC[C@H](C)OC: 59

C12H21ClN2O2S (±3 kJ/mol):

CO[C@H]1S[C@H](NC(C)=O)[C@H]2CCN[C@@H](Cl)CC[C@@H]21: 25
CS[C@H]1C[C@H](NC(=O)[C@H]2CCCCO2)[C@H](Cl)CN1: 0
O=S(=O)(NC1CCCCC1)[C@]12CC[C@H]1C[C@@H](Cl)N2: 84